## Conformers (calculated, isolated molecules, atoms numbered as in the SMILES, hydrogens last, machine-learned potential, ±0.1 kcal/mol)

### CN(C)CN(C)/C=C/c1cccs1

conformer: shape | relative energy (kcal/mol)
- 1: C1-N2-C4-N5 67°; N2-C4-N5-C6 60°; C4-N5-C7-C8 159°; C7-C8-C9-C10 175° | 0.00
- 2: C1-N2-C4-N5 -64°; N2-C4-N5-C6 84°; C4-N5-C7-C8 169°; C7-C8-C9-C10 -177° | 0.94
- 3: C1-N2-C4-N5 67°; N2-C4-N5-C6 59°; C4-N5-C7-C8 160°; C7-C8-C9-C10 7° | 1.18
- 4: C1-N2-C4-N5 174°; N2-C4-N5-C6 99°; C4-N5-C7-C8 167°; C7-C8-C9-C10 -179° | 1.64
- 5: C1-N2-C4-N5 -64°; N2-C4-N5-C6 84°; C4-N5-C7-C8 170°; C7-C8-C9-C10 5° | 2.08

### CN(C)CN(C)/C=C\c1cccs1

- 1: C1-N2-C4-N5 -62°; N2-C4-N5-C6 95°; C4-N5-C7-C8 165°; C7-C8-C9-C10 -42° | 0.00
- 2: C1-N2-C4-N5 -171°; N2-C4-N5-C6 62°; C4-N5-C7-C8 -175°; C7-C8-C9-C10 50° | 0.16
- 3: C1-N2-C4-N5 66°; N2-C4-N5-C6 61°; C4-N5-C7-C8 -172°; C7-C8-C9-C10 46° | 0.17
- 4: C1-N2-C4-N5 171°; N2-C4-N5-C6 167°; C4-N5-C7-C8 167°; C7-C8-C9-C10 -14° | 0.32

### CN(/C=C/B(O)O)C[C@@H]1CO1

- 1: C1-N2-C3-C4 -6°; C3-C4-B5-O6 -179°; C4-B5-O6-H17 -1°; C4-B5-O7-H18 -180°; C1-N2-C8-C9 -65° | 0.00
- 2: C1-N2-C3-C4 7°; C3-C4-B5-O6 178°; C4-B5-O6-H17 0°; C4-B5-O7-H18 179°; C1-N2-C8-C9 71° | 1.50
- 3: C1-N2-C3-C4 -7°; C3-C4-B5-O6 -180°; C4-B5-O6-H17 179°; C4-B5-O7-H18 180°; C1-N2-C8-C9 -66° | 3.02
- 4: C1-N2-C3-C4 8°; C3-C4-B5-O6 -2°; C4-B5-O6-H17 178°; C4-B5-O7-H18 -180°; C1-N2-C8-C9 72° | 4.35
- 5: C1-N2-C3-C4 -5°; C3-C4-B5-O6 -165°; C4-B5-O6-H17 2°; C4-B5-O7-H18 8°; C1-N2-C8-C9 -73° | 4.61

### CN(/C=C/B(O)O)CCC#N

- 1: C1-N2-C3-C4 4°; C3-C4-B5-O6 0°; C4-B5-O6-H17 180°; C4-B5-O7-H18 0°; C1-N2-C8-C9 82° | 0.00
- 2: C1-N2-C3-C4 6°; C3-C4-B5-O6 -2°; C4-B5-O6-H17 177°; C4-B5-O7-H18 180°; C1-N2-C8-C9 67° | 3.85
- 3: C1-N2-C3-C4 177°; C3-C4-B5-O6 -171°; C4-B5-O6-H17 2°; C4-B5-O7-H18 4°; C1-N2-C8-C9 -99° | 3.96
- 4: C1-N2-C3-C4 -162°; C3-C4-B5-O6 -168°; C4-B5-O6-H17 2°; C4-B5-O7-H18 7°; C1-N2-C8-C9 80° | 4.32

### CN(/C=C\B(O)O)CCC#N

- 1: C1-N2-C3-C4 10°; C3-C4-B5-O6 52°; C4-B5-O6-H17 6°; C4-B5-O7-H18 -173°; C1-N2-C8-C9 -60°; hydrogen bond O6-H···N11 2.16 Å | 0.00
- 2: C1-N2-C3-C4 7°; C3-C4-B5-O6 18°; C4-B5-O6-H17 176°; C4-B5-O7-H18 6°; C1-N2-C8-C9 -76° | 0.90
- 3: C1-N2-C3-C4 9°; C3-C4-B5-O6 14°; C4-B5-O6-H17 176°; C4-B5-O7-H18 -174°; C1-N2-C8-C9 -76° | 4.50

### CN(/C=C/B(O)O)CCCl

- 1: C1-N2-C3-C4 -6°; C3-C4-B5-O6 180°; C4-B5-O6-H16 0°; C4-B5-O7-H17 -180°; C1-N2-C8-C9 -74° | 0.00
- 2: C1-N2-C3-C4 -5°; C3-C4-B5-O6 -170°; C4-B5-O6-H16 -179°; C4-B5-O7-H17 5°; C1-N2-C8-C9 -72° | 1.54
- 3: C1-N2-C3-C4 6°; C3-C4-B5-O6 1°; C4-B5-O6-H16 -179°; C4-B5-O7-H17 -179°; C1-N2-C8-C9 74° | 2.78
- 4: C1-N2-C3-C4 -3°; C3-C4-B5-O6 -180°; C4-B5-O6-H16 179°; C4-B5-O7-H17 -180°; C1-N2-C8-C9 -87° | 3.24
- 5: C1-N2-C3-C4 -166°; C3-C4-B5-O6 0°; C4-B5-O6-H16 -179°; C4-B5-O7-H17 -180°; C1-N2-C8-C9 83° | 3.30